**Computed geometry and vibrations of N#C[C@@H](O)CC(=O)C[SiH3], C5H9NO2Si (gas phase, Å, at the energy minimum)**

Frequencies (harmonic, cm-1): 26, 46, 92, 116, 137, 188, 225, 270, 334, 401, 502, 523, 544, 572, 593, 615, 723, 756, 790, 853, 904, 930, 940, 964, 968, 1044, 1073, 1115, 1160, 1221, 1239, 1295, 1347, 1400, 1442, 1456, 1461, 1746, 2255, 2272, 2284, 2287, 3045, 3061, 3091, 3096, 3128, 3735
Zero-point energy: 83.3 kcal/mol
Entropy at 298.15 K (vibrations below 60 cm^-1 counted as 60): 428.3 J/(mol K)
Rotational constants (GHz): 2.969, 0.681, 0.639

18
C5H9NO2Si
N -3.554 1.108 -1.065
C -2.895 0.245 -0.667
C -2.050 -0.837 -0.110
O -1.711 -1.793 -1.077
C -0.828 -0.237 0.583
C 0.134 0.426 -0.384
O -0.002 0.306 -1.587
C 1.288 1.171 0.208
Si 2.777 0.037 0.462
H -2.655 -1.354 0.634
H -1.159 -1.331 -1.721
H -1.134 0.485 1.342
H -0.290 -1.037 1.097
H 1.024 1.613 1.168
H 1.589 1.957 -0.485
H 3.855 0.812 1.099
H 2.390 -1.084 1.341
H 3.221 -0.487 -0.839